Calculated isomers of C13H18O4 (isolated molecules, 298.15 K, machine-learned potential, ±0.3 kcal/mol)

| isomer | enthalpy above the lowest of these (kcal/mol) |
| --- | --- |
| C[C@H]1CC[C@H]2OCO[C@H]2[C@@H]1OCc1ccoc1 | 0.0 |
| C[C@H]1CC[C@@H]2OCO[C@H]2[C@@H]1OCc1ccoc1 | 1.8 |
| C[C@H]1CC[C@H]2OCO[C@@H]2[C@H]1OCc1ccoc1 | 4.1 |
| C[C@H]1CC[C@H]2OCO[C@@H]2[C@@H]1OCc1ccoc1 | 5.3 |